Conformers (calculated, isolated molecules, atoms numbered as in the SMILES, hydrogens last, ±0.004 eV)

COC[C@H]1C=C[C@H](F)C=C1:

| conformer | shape | ΔE (eV) |
| --- | --- | --- |
| 1 | C1-O2-C3-C4 178°; O2-C3-C4-C5 172° | 0.000 |
| 2 | C1-O2-C3-C4 179°; O2-C3-C4-C5 -64° | 0.043 |
| 3 | C1-O2-C3-C4 -80°; O2-C3-C4-C5 175° | 0.053 |
| 4 | C1-O2-C3-C4 114°; O2-C3-C4-C5 175° | 0.088 |
| 5 | C1-O2-C3-C4 75°; O2-C3-C4-C5 -80° | 0.119 |

COC[C@H]1C=C[C@@H](O)C=C1:

| conformer | shape | ΔE (eV) |
| --- | --- | --- |
| 1 | C1-O2-C3-C4 -179°; O2-C3-C4-C5 -63°; C6-C7-O8-H20 62°; hydrogen bond O8-H···O2 2.16 Å | 0.000 |
| 2 | C1-O2-C3-C4 178°; O2-C3-C4-C5 173°; C6-C7-O8-H20 64° | 0.009 |
| 3 | C1-O2-C3-C4 -113°; O2-C3-C4-C5 -64°; C6-C7-O8-H20 56°; hydrogen bond O8-H···O2 2.13 Å | 0.060 |
| 4 | C1-O2-C3-C4 76°; O2-C3-C4-C5 59°; C6-C7-O8-H20 61° | 0.062 |

COC[C@H]1C=C[C@@H](S(C)(=O)=O)C=C1:

| conformer | shape | ΔE (eV) |
| --- | --- | --- |
| 1 | C1-O2-C3-C4 180°; O2-C3-C4-C5 -63°; C6-C7-S8-C9 64° | 0.000 |
| 2 | C1-O2-C3-C4 178°; O2-C3-C4-C5 173°; C6-C7-S8-C9 64° | 0.030 |
| 3 | C1-O2-C3-C4 -80°; O2-C3-C4-C5 177°; C6-C7-S8-C9 64° | 0.085 |
| 4 | C1-O2-C3-C4 -178°; O2-C3-C4-C5 62°; C6-C7-S8-C9 -58° | 0.088 |
| 5 | C1-O2-C3-C4 176°; O2-C3-C4-C5 173°; C6-C7-S8-C9 -59° | 0.099 |

COC[C@H]1C=C[C@H](S(C)(=O)=O)C=C1:

| conformer | shape | ΔE (eV) |
| --- | --- | --- |
| 1 | C1-O2-C3-C4 -176°; O2-C3-C4-C5 63°; C6-C7-S8-C9 -63° | 0.000 |
| 2 | C1-O2-C3-C4 -180°; O2-C3-C4-C5 -63°; C6-C7-S8-C9 -64° | 0.046 |
| 3 | C1-O2-C3-C4 -78°; O2-C3-C4-C5 176°; C6-C7-S8-C9 -63° | 0.059 |
| 4 | C1-O2-C3-C4 77°; O2-C3-C4-C5 -81°; C6-C7-S8-C9 -64° | 0.113 |
| 5 | C1-O2-C3-C4 -99°; O2-C3-C4-C5 -59°; C6-C7-S8-C9 -63° | 0.119 |

COC[C@H]1C=C[C@H](SC)C=C1:

| conformer | shape | ΔE (eV) |
| --- | --- | --- |
| 1 | C1-O2-C3-C4 -178°; O2-C3-C4-C5 63°; C6-C7-S8-C9 -63° | 0.000 |
| 2 | C1-O2-C3-C4 -78°; O2-C3-C4-C5 176°; C6-C7-S8-C9 -63° | 0.053 |
| 3 | C1-O2-C3-C4 -73°; O2-C3-C4-C5 -45°; C6-C7-S8-C9 -63° | 0.110 |
| 4 | C1-O2-C3-C4 -177°; O2-C3-C4-C5 63°; C6-C7-S8-C9 161° | 0.119 |
| 5 | C1-O2-C3-C4 -177°; O2-C3-C4-C5 63°; C6-C7-S8-C9 74° | 0.120 |

COC[C@H]1C=C[C@H](c2ccc(C)cc2)C=C1:

| conformer | shape | ΔE (eV) |
| --- | --- | --- |
| 1 | C1-O2-C3-C4 179°; O2-C3-C4-C5 172°; C6-C7-C8-C9 -65° | 0.000 |
| 2 | C1-O2-C3-C4 -177°; O2-C3-C4-C5 64°; C6-C7-C8-C9 120° | 0.001 |
| 3 | C1-O2-C3-C4 177°; O2-C3-C4-C5 173°; C6-C7-C8-C9 -69° | 0.002 |
| 4 | C1-O2-C3-C4 -80°; O2-C3-C4-C5 175°; C6-C7-C8-C9 -65° | 0.055 |
| 5 | C1-O2-C3-C4 -180°; O2-C3-C4-C5 -63°; C6-C7-C8-C9 118° | 0.055 |